# Conformers, computed (isolated molecules, atoms numbered as in the SMILES, hydrogens last, from a machine-learned potential, ±0.4 kJ/mol)

## CNC(=O)[C@@H](N)C(N)=O

conformer: shape, relative energy (kJ/mol)
- 1: C1-N2-C3-O4 1°; N2-C3-C5-N6 -4°; C3-C5-N6-H15 130°; C3-C5-C7-N8 50°; C5-C7-N8-H17 -174°; hydrogen bond N2-H···N6 2.10 Å; hydrogen bond N6-H···O9 2.06 Å; hydrogen bond N8-H···O4 2.00 Å, 0.0
- 2: C1-N2-C3-O4 1°; N2-C3-C5-N6 -4°; C3-C5-N6-H15 -111°; C3-C5-C7-N8 48°; C5-C7-N8-H17 -16°; hydrogen bond N2-H···N6 2.12 Å; hydrogen bond N6-H···O9 2.06 Å; hydrogen bond N8-H···O4 1.99 Å, 0.3
- 3: C1-N2-C3-O4 -5°; N2-C3-C5-N6 -173°; C3-C5-N6-H15 -8°; C3-C5-C7-N8 -117°; C5-C7-N8-H17 179°; hydrogen bond N2-H···O9 2.00 Å; hydrogen bond N6-H···O4 2.05 Å, 2.0
- 4: C1-N2-C3-O4 -172°; N2-C3-C5-N6 154°; C3-C5-N6-H15 23°; C3-C5-C7-N8 -132°; C5-C7-N8-H17 2°; hydrogen bond N6-H···O4 2.14 Å, 29.4

## CNC(=O)[C@@H](N)[C@@H]1CO1

- 1: C1-N2-C3-O4 3°; N2-C3-C5-N6 -12°; C3-C5-N6-H15 -84°; C3-C5-C7-C8 -91°; hydrogen bond N6-H···O9 2.25 Å, 0.0
- 2: C1-N2-C3-O4 -1°; N2-C3-C5-N6 -167°; C3-C5-N6-H15 -139°; C3-C5-C7-C8 140°; hydrogen bond N2-H···O9 2.07 Å; hydrogen bond N6-H···O4 2.11 Å, 3.0
- 3: C1-N2-C3-O4 -1°; N2-C3-C5-N6 19°; C3-C5-N6-H15 -173°; C3-C5-C7-C8 -100°, 5.6
- 4: C1-N2-C3-O4 -6°; N2-C3-C5-N6 165°; C3-C5-N6-H15 145°; C3-C5-C7-C8 145°; hydrogen bond N6-H···O4 2.15 Å, 7.8

## CNC(=O)[C@@H](N)CC(C)=O

- 1: C1-N2-C3-O4 4°; N2-C3-C5-N6 25°; C3-C5-N6-H16 81°; C3-C5-C7-C8 -55°; C5-C7-C8-C9 141°; hydrogen bond N6-H···O10 2.20 Å, 0.0
- 2: C1-N2-C3-O4 0°; N2-C3-C5-N6 19°; C3-C5-N6-H16 -164°; C3-C5-C7-C8 166°; C5-C7-C8-C9 -177°, 3.4
- 3: C1-N2-C3-O4 3°; N2-C3-C5-N6 -13°; C3-C5-N6-H16 -71°; C3-C5-C7-C8 171°; C5-C7-C8-C9 -174°; hydrogen bond N6-H···O10 2.25 Å, 4.4
- 4: C1-N2-C3-O4 -5°; N2-C3-C5-N6 153°; C3-C5-N6-H16 39°; C3-C5-C7-C8 78°; C5-C7-C8-C9 -179°; hydrogen bond N2-H···O10 2.10 Å, 6.5
- 5: C1-N2-C3-O4 0°; N2-C3-C5-N6 29°; C3-C5-N6-H16 -163°; C3-C5-C7-C8 71°; C5-C7-C8-C9 -134°, 7.4

## CNC(=O)[C@@H](N)CN

- 1: C1-N2-C3-O4 2°; N2-C3-C5-N6 24°; C3-C5-N6-H14 85°; C3-C5-C7-N8 -63°; C5-C7-N8-H18 -163°, 0.0
- 2: C1-N2-C3-O4 0°; N2-C3-C5-N6 -17°; C3-C5-N6-H14 -84°; C3-C5-C7-N8 177°; C5-C7-N8-H18 -76°; hydrogen bond N2-H···N6 2.16 Å, 4.7
- 3: C1-N2-C3-O4 -2°; N2-C3-C5-N6 26°; C3-C5-N6-H14 -165°; C3-C5-C7-N8 72°; C5-C7-N8-H18 -67°; hydrogen bond N8-H···O4 2.18 Å, 10.0
- 4: C1-N2-C3-O4 -2°; N2-C3-C5-N6 -170°; C3-C5-N6-H14 -36°; C3-C5-C7-N8 71°; C5-C7-N8-H18 -172°; hydrogen bond N2-H···N8 2.03 Å, 10.5
- 5: C1-N2-C3-O4 -4°; N2-C3-C5-N6 17°; C3-C5-N6-H14 72°; C3-C5-C7-N8 173°; C5-C7-N8-H18 165°, 10.6

## CNC(=O)[C@@H](N)N(C)C

- 1: C1-N2-C3-O4 -5°; N2-C3-C5-N6 -165°; C3-C5-N6-H15 -129°; C3-C5-N7-C8 -69°; hydrogen bond N6-H···O4 2.13 Å, 0.0
- 2: C1-N2-C3-O4 3°; N2-C3-C5-N6 -16°; C3-C5-N6-H15 -75°; C3-C5-N7-C8 -51°, 9.0
- 3: C1-N2-C3-O4 1°; N2-C3-C5-N6 -19°; C3-C5-N6-H15 -74°; C3-C5-N7-C8 -52°, 9.5

## CNC(=O)[C@@H](N)[S@@](C)=O

- 1: C1-N2-C3-O4 -5°; N2-C3-C5-N6 -174°; C3-C5-N6-H15 -8°; C3-C5-S7-C8 -54°; hydrogen bond N2-H···O9 1.94 Å; hydrogen bond N6-H···O4 2.10 Å, 0.0
- 2: C1-N2-C3-O4 -6°; N2-C3-C5-N6 169°; C3-C5-N6-H15 156°; C3-C5-S7-C8 -48°; hydrogen bond N2-H···O9 2.10 Å, 8.9
- 3: C1-N2-C3-O4 -3°; N2-C3-C5-N6 16°; C3-C5-N6-H15 -178°; C3-C5-S7-C8 81°, 10.1
- 4: C1-N2-C3-O4 3°; N2-C3-C5-N6 -12°; C3-C5-N6-H15 -87°; C3-C5-S7-C8 82°; hydrogen bond N6-H···O9 2.19 Å, 12.7
- 5: C1-N2-C3-O4 2°; N2-C3-C5-N6 -74°; C3-C5-N6-H15 -55°; C3-C5-S7-C8 176°; hydrogen bond N2-H···O9 2.04 Å, 20.8